Computed tautomeric equilibria (gas phase, 298.15 K, from a machine-learned potential, ±1.7 kJ/mol)

tautomer A: tautomer B, ΔH (A to B) (kJ/mol), ΔG (A to B) (kJ/mol)
C#CCSCNC(C)=O: C#CCSCN=C(C)O, 55, 55
C#CCSCNC(C)=O: C#CCSCNC(=C)O, 111, 113